**Conformers, calculated (isolated molecules, atoms numbered as in the SMILES, hydrogens last, machine-learned potential, ±0.1 kcal/mol)**

**C[C@H](c1cccc2ccccc12)[C@H]1C[C@@H]2CCCC[C@H]2[C@@H](C=O)C1**

conformer	shape	relative energy (kcal/mol)
1	C1-C2-C3-C4 -58°; C1-C2-C13-C14 -176°; C20-C21-C22-O23 117°	0.00
2	C1-C2-C3-C4 -52°; C1-C2-C13-C14 -179°; C20-C21-C22-O23 119°	0.75
3	C1-C2-C3-C4 -54°; C1-C2-C13-C14 -176°; C20-C21-C22-O23 -9°	1.10
4	C1-C2-C3-C4 -38°; C1-C2-C13-C14 72°; C20-C21-C22-O23 -110°	1.27
5	C1-C2-C3-C4 -26°; C1-C2-C13-C14 -59°; C20-C21-C22-O23 116°	1.34

**N#C/C=C\c1cc(O[C@]2(N)CCCOC2)no1**

conformer	shape	relative energy (kcal/mol)
1	C3-C4-C5-C6 1°; C6-C7-O8-C9 -174°; C7-O8-C9-N10 -59°; O8-C9-N10-H21 59°; O8 on C9 axial; N10 on C9 equatorial; hydrogen bond N10-H···N16 2.24 Å	0.00
2	C3-C4-C5-C6 179°; C6-C7-O8-C9 177°; C7-O8-C9-N10 58°; O8-C9-N10-H21 -67°; O8 on C9 axial; N10 on C9 equatorial; hydrogen bond N10-H···N16 2.29 Å	2.64
3	C3-C4-C5-C6 179°; C6-C7-O8-C9 -180°; C7-O8-C9-N10 57°; O8-C9-N10-H21 -64°; O8 on C9 equatorial; N10 on C9 axial; hydrogen bond N10-H···N16 2.28 Å	3.13
4	C3-C4-C5-C6 -177°; C6-C7-O8-C9 176°; C7-O8-C9-N10 -53°; O8-C9-N10-H21 -59°; O8 on C9 equatorial; N10 on C9 axial; hydrogen bond N10-H···N16 2.29 Å	3.59

**F[C@@]1(S)[C@H]2CCS[C@H]21**

conformer	shape	relative energy (kcal/mol)
1	F1-C2-S3-H9 -76°	0.00
2	F1-C2-S3-H9 77°	0.26
3	F1-C2-S3-H9 -75°	1.95
4	F1-C2-S3-H9 78°	2.23

**C#C[C@H]1O[C@H]2CNC[C@@]2(Br)[C@H](C#N)[C@H]1[C@@H](O)[C@H]1CCCOOC1**

conformer	shape	relative energy (kcal/mol)
1	C11-C14-C15-O16 69°; C14-C15-O16-H35 71°; C14-C15-C17-C18 42°	0.00
2	C11-C14-C15-O16 167°; C14-C15-O16-H35 -178°; C14-C15-C17-C18 -179°; C2 on C3 axial; C6 on C5 axial; C8 on C9 equatorial; Br10 on C9 axial; C12 on C11 equatorial; C15 on C14 equatorial	1.55
3	C11-C14-C15-O16 49°; C14-C15-O16-H35 58°; C14-C15-C17-C18 -81°; C2 on C3 axial; C6 on C5 axial; C8 on C9 equatorial; Br10 on C9 axial; C12 on C11 equatorial; C15 on C14 equatorial	2.78
4	C11-C14-C15-O16 110°; C14-C15-O16-H35 -29°; C14-C15-C17-C18 56°; C2 on C3 equatorial; C6 on C5 equatorial; C8 on C9 axial; Br10 on C9 equatorial; C12 on C11 axial; C15 on C14 axial; hydrogen bond O16-H···O4 1.91 Å	2.90
5	C11-C14-C15-O16 -49°; C14-C15-O16-H35 -170°; C14-C15-C17-C18 166°	3.64